Isomers (calculated, gas phase, 298.15 K):

C5H11NO (±0.17 kcal/mol):

isomer: ΔH relative to the lowest isomer listed (kcal/mol)
- C/N=C\CCCO: 5.4
- C/N=C/CCCO: 0.0

C8H11N3O2 (±0.6 kcal/mol):

- CN(C)c1ccc(N[N+](=O)[O-])cc1: 103.1
- CN(C)c1cc(N)cc([N+](=O)[O-])c1: 84.9
- CC(C)(C)c1nccc([N+](=O)[O-])n1: 80.5
- COC(=O)c1ccnc(N(C)C)n1: 20.7
- CC(=O)Nc1ccc(NC(C)=O)[nH]1: 0.0

C7H8O2 (±0.19 kcal/mol):

- CC(=O)C/C=C/C=C=O: 0.6
- CC(=O)C/C=C\C=C=O: 0.0

C8H15F3N2 (±0.2 kcal/mol):

- NC[C@@H]1CC[C@@H](N)C[C@@H]1C(F)(F)F: 1.9
- NC[C@@H]1CC[C@H](N)C[C@@H]1C(F)(F)F: 1.7
- NC[C@@H]1CC[C@H](N)C[C@H]1C(F)(F)F: 1.3
- NC[C@@H]1CC[C@@H](N)C[C@H]1C(F)(F)F: 0.0

C6H5F2N3O3 (±0.6 kcal/mol):

- O/N=C/c1cc(/C=N\OC(F)F)on1: 16.5
- COc1nncc([N+](=O)[O-])c1C(F)F: 14.5
- COc1c(F)nc([N+](=O)[O-])nc1CF: 0.0

C6H9NO3 (±0.5 kcal/mol):

- C=C(C)/C=N/OC(=O)CO: 47.2
- C=C(C)CC(=O)O/N=C\O: 42.3
- C=NOC(=O)CCC(C)=O: 36.6
- CC(=O)C/C=N\OC(C)=O: 33.4
- N#CCC(=O)OCCCO: 7.0
- N#CCCC(=O)OCCO: 4.2
- COC(=O)C[C@@H](O)CC#N: 1.5
- CC(=O)OC[C@@H](O)CC#N: 0.0